Computed enthalpies of isomers (gas phase, 298.15 K)

**C14H13ClFN7O (±4 kJ/mol)**

{"isomer": "CN(C)c1nc(F)c2cc(/C=N/[C@@]3(C#N)CNCO3)nnc2c1Cl", "relative_enthalpy_kj_per_mol": 36}
{"isomer": "CN/C(=C/c1cccnc1)c1nn[nH]c1NCc1nc(F)oc1Cl", "relative_enthalpy_kj_per_mol": 0}

**C5H8O2S (±0.8 kJ/mol)**

{"isomer": "O=C[C@@H]1CS[C@@H](O)C1", "relative_enthalpy_kj_per_mol": 3}
{"isomer": "O=C[C@@H]1CS[C@H](O)C1", "relative_enthalpy_kj_per_mol": 0}

**C15H26N4O3SSi (±1.4 kJ/mol)**

{"isomer": "C[Si](C)(C)[C@@]1(O[C@@H]2CCC[C@@H](NC(=O)c3csnn3)C2)CCON1", "relative_enthalpy_kj_per_mol": 31}
{"isomer": "C[Si](C)(C)[C@@]1(O[C@H]2CCC[C@H](NC(=O)c3csnn3)C2)CCON1", "relative_enthalpy_kj_per_mol": 14}
{"isomer": "C[Si](C)(C)[C@@]1(O[C@@H]2CCC[C@H](NC(=O)c3csnn3)C2)CCON1", "relative_enthalpy_kj_per_mol": 13}
{"isomer": "C[Si](C)(C)[C@@]1(O[C@H]2CCC[C@@H](NC(=O)c3csnn3)C2)CCON1", "relative_enthalpy_kj_per_mol": 0}

**C5H8N2S (±0.8 kJ/mol)**

{"isomer": "C/N=C(/S)CCC#N", "relative_enthalpy_kj_per_mol": 20}
{"isomer": "C/N=C(\\S)CCC#N", "relative_enthalpy_kj_per_mol": 0}

**C8H9BN2 (±2 kJ/mol)**

{"isomer": "N#Cc1ccc(BCN)cc1", "relative_enthalpy_kj_per_mol": 53}
{"isomer": "N#CBCc1ccc(N)cc1", "relative_enthalpy_kj_per_mol": 0}

**C10H15N (±2 kJ/mol)**

{"isomer": "N#C[C@@H](CC1CCC1)C1CC1", "relative_enthalpy_kj_per_mol": 25}
{"isomer": "C#CC[C@@H](C#N)CC(C)(C)C", "relative_enthalpy_kj_per_mol": 19}
{"isomer": "CC#C[C@@H](C#N)CC(C)(C)C", "relative_enthalpy_kj_per_mol": 18}
{"isomer": "C#CCC[C@@H](C#N)C(C)(C)C", "relative_enthalpy_kj_per_mol": 10}
{"isomer": "CC#CC[C@@H](C#N)C(C)(C)C", "relative_enthalpy_kj_per_mol": 0}

**C9H7N3O2 (±3 kJ/mol)**

{"isomer": "O=C(Cc1ncno1)c1cccnc1", "relative_enthalpy_kj_per_mol": 29}
{"isomer": "O/N=C/c1c(O)ccc2ncncc12", "relative_enthalpy_kj_per_mol": 19}
{"isomer": "O=C(Oc1ccccc1)n1ccnn1", "relative_enthalpy_kj_per_mol": 2}
{"isomer": "COC(=O)c1cnnc2cnccc12", "relative_enthalpy_kj_per_mol": 0}

**C6H10BrNO2 (±0.8 kJ/mol)**

{"isomer": "CC(=O)N[C@@H]1CO[C@@H](Br)C1", "relative_enthalpy_kj_per_mol": 7}
{"isomer": "CC(=O)N[C@@H]1CO[C@H](Br)C1", "relative_enthalpy_kj_per_mol": 0}